## Calculated enthalpies of homolysis (isolated molecules, 298.15 K, machine-learned potential, ±0.5 kcal/mol)

### NCc1coc([N+](=O)[O-])n1

{"bond": "C-N", "radicals_formed": "[NH2] + [CH2]c1coc([N+](=O)[O-])n1", "enthalpy_of_homolysis_kcal_per_mol": 75.5}
{"bond": "C-C", "radicals_formed": "[CH2]N + O=[N+]([O-])c1n[c]co1", "enthalpy_of_homolysis_kcal_per_mol": 105.0}
{"bond": "N-H", "radicals_formed": "[NH]Cc1coc([N+](=O)[O-])n1 + [H]", "enthalpy_of_homolysis_kcal_per_mol": 99.8}
{"bond": "C-H", "radicals_formed": "N[CH]c1coc([N+](=O)[O-])n1 + [H]", "enthalpy_of_homolysis_kcal_per_mol": 80.7}
{"bond": "C-H", "radicals_formed": "NCc1[c]oc([N+](=O)[O-])n1 + [H]", "enthalpy_of_homolysis_kcal_per_mol": 122.1}
{"bond": "C-N", "radicals_formed": "NCc1co[c]n1 + O=[N+][O-]", "enthalpy_of_homolysis_kcal_per_mol": 68.3}

### CCc1ccc(C(N)=O)[nH]1

{"bond": "C-C", "radicals_formed": "[CH3] + [CH2]c1ccc(C(N)=O)[nH]1", "enthalpy_of_homolysis_kcal_per_mol": 75.1}
{"bond": "C-C", "radicals_formed": "[CH2]C + NC(=O)c1cc[c][nH]1", "enthalpy_of_homolysis_kcal_per_mol": 110.3}
{"bond": "C-C", "radicals_formed": "CCc1cc[c][nH]1 + N[C]=O", "enthalpy_of_homolysis_kcal_per_mol": 113.2}
{"bond": "C-N", "radicals_formed": "CCc1ccc([C]=O)[nH]1 + [NH2]", "enthalpy_of_homolysis_kcal_per_mol": 99.1}
{"bond": "C-H", "radicals_formed": "[CH2]Cc1ccc(C(N)=O)[nH]1 + [H]", "enthalpy_of_homolysis_kcal_per_mol": 101.4}
{"bond": "C-H", "radicals_formed": "C[CH]c1ccc(C(N)=O)[nH]1 + [H]", "enthalpy_of_homolysis_kcal_per_mol": 85.1}
{"bond": "C-H", "radicals_formed": "CCc1[c]cc(C(N)=O)[nH]1 + [H]", "enthalpy_of_homolysis_kcal_per_mol": 119.2}
{"bond": "C-H", "radicals_formed": "CCc1c[c]c(C(N)=O)[nH]1 + [H]", "enthalpy_of_homolysis_kcal_per_mol": 118.5}
{"bond": "N-H", "radicals_formed": "CCc1ccc(C([NH])=O)[nH]1 + [H]", "enthalpy_of_homolysis_kcal_per_mol": 110.3}
{"bond": "N-H", "radicals_formed": "CCC1=CC=C(C(N)=O)[N]1 + [H]", "enthalpy_of_homolysis_kcal_per_mol": 92.1}